**Calculated enthalpies of isomers (gas phase, 298.15 K, ±0.3 kcal/mol)**

C13H26N4O4S:

isomer	relative enthalpy (kcal/mol)
N[C@H]1CCNCN[C@H](S(=O)(=O)N[C@]23CC[C@@H]2COCOC3)C1	2.9
N[C@H]1CCNCN[C@H](S(=O)(=O)N[C@@]23CC[C@H]2COCOC3)C1	1.5
N[C@H]1CCNCN[C@@H](S(=O)(=O)N[C@]23CC[C@H]2COCOC3)C1	0.1
N[C@H]1CCNCN[C@H](S(=O)(=O)N[C@@]23CC[C@@H]2COCOC3)C1	0.0

C16H21N3S:

isomer	relative enthalpy (kcal/mol)
C=Cc1cnsc1C#CN1CC[C@H]2C[C@H](N(C)C)[C@@H]2C1	8.7
C=Cc1cnsc1C#CN1CC[C@H]2C[C@@H](N(C)C)[C@@H]2C1	6.0
C=Cc1cnsc1C#CN1CC[C@H]2C[C@@H](N(C)C)[C@H]2C1	0.6
C=Cc1cnsc1C#CN1CC[C@H]2C[C@H](N(C)C)[C@H]2C1	0.0